Computed vibrations (gas phase, harmonic)

COc1ccc(Oc2ccccc2)cc1, C13H12O2:

Frequencies (harmonic, cm-1): 17, 40, 68, 92, 170, 203, 237, 264, 309, 360, 387, 419, 431, 467, 503, 519, 550, 608, 622, 652, 703, 719, 747, 775, 816, 820, 841, 854, 887, 913, 942, 970, 982, 998, 1018, 1028, 1044, 1084, 1098, 1120, 1170, 1178, 1183, 1185, 1214, 1229, 1269, 1293, 1314, 1328, 1343, 1354, 1451, 1480, 1491, 1506, 1518, 1528, 1548, 1634, 1642, 1647, 1667, 3019, 3087, 3158, 3183, 3190, 3195, 3203, 3204, 3209, 3210, 3213, 3224
Zero-point energy: 136.6 kcal/mol
Entropy at 298.15 K (vibrations below 60 cm^-1 counted as 60): 465.1 J/(mol K)
Rotational constants (GHz): 2.096, 0.262, 0.250

C/C=C/C=C\O, C5H8O:

Frequencies (harmonic, cm-1): 90, 145, 181, 207, 320, 360, 466, 525, 681, 761, 819, 941, 943, 976, 1021, 1063, 1112, 1167, 1231, 1311, 1336, 1367, 1418, 1445, 1487, 1503, 1673, 1720, 3030, 3091, 3113, 3116, 3145, 3189, 3227, 3833
Zero-point energy: 74.4 kcal/mol
Entropy at 298.15 K (vibrations below 60 cm^-1 counted as 60): 344.4 J/(mol K)
Rotational constants (GHz): 12.173, 1.498, 1.345

CS(=O)(=O)C1CCN(C(=O)O)CC1, C7H13NO4S:

Frequencies (harmonic, cm-1): 23, 44, 97, 120, 151, 181, 204, 232, 261, 316, 344, 373, 406, 432, 460, 465, 511, 540, 546, 575, 606, 712, 763, 780, 832, 834, 894, 948, 969, 971, 993, 995, 1041, 1077, 1133, 1138, 1166, 1191, 1199, 1235, 1280, 1299, 1313, 1324, 1347, 1354, 1368, 1378, 1381, 1390, 1416, 1463, 1464, 1487, 1493, 1494, 1501, 1521, 1789, 3022, 3034, 3038, 3046, 3050, 3066, 3114, 3116, 3155, 3168, 3168, 3181, 3811
Zero-point energy: 134.1 kcal/mol
Entropy at 298.15 K (vibrations below 60 cm^-1 counted as 60): 467.8 J/(mol K)
Rotational constants (GHz): 1.596, 0.380, 0.362

CO[C@]1(CCCc2nnn[nH]2)CCC[C@H]2CCC[C@H]21, C14H24N4O:

Frequencies (harmonic, cm-1): 4, 20, 38, 75, 90, 99, 110, 135, 163, 185, 208, 228, 250, 287, 301, 339, 344, 368, 370, 385, 433, 438, 496, 552, 579, 623, 646, 664, 664, 729, 744, 757, 794, 799, 833, 846, 874, 894, 911, 920, 936, 947, 976, 999, 1007, 1026, 1033, 1049, 1054, 1065, 1074, 1076, 1083, 1086, 1108, 1116, 1121, 1152, 1165, 1173, 1180, 1202, 1211, 1223, 1228, 1239, 1261, 1271, 1282, 1292, 1303, 1306, 1322, 1327, 1334, 1340, 1345, 1348, 1365, 1377, 1383, 1387, 1403, 1413, 1415, 1461, 1472, 1481, 1489, 1491, 1494, 1495, 1501, 1504, 1510, 1515, 1522, 1525, 1594, 3008, 3014, 3026, 3035, 3036, 3040, 3040, 3046, 3051, 3056, 3060, 3065, 3067, 3076, 3076, 3079, 3083, 3086, 3091, 3094, 3112, 3115, 3127, 3669
Zero-point energy: 239.3 kcal/mol
Entropy at 298.15 K (vibrations below 60 cm^-1 counted as 60): 565.8 J/(mol K)
Rotational constants (GHz): 0.843, 0.201, 0.182

N#C[C@H]1CCC[C@H]1C(=O)c1cccc2c(F)cccc12, C17H14FNO:

Frequencies (harmonic, cm-1): 16, 29, 37, 72, 98, 133, 135, 164, 171, 214, 252, 265, 273, 290, 325, 388, 440, 460, 469, 487, 528, 538, 564, 579, 593, 612, 632, 674, 728, 744, 772, 794, 801, 810, 818, 840, 856, 883, 909, 914, 920, 933, 959, 991, 995, 1004, 1034, 1045, 1071, 1075, 1104, 1130, 1175, 1177, 1195, 1199, 1208, 1228, 1238, 1255, 1268, 1280, 1290, 1319, 1342, 1347, 1364, 1367, 1375, 1405, 1444, 1448, 1496, 1502, 1504, 1522, 1550, 1626, 1640, 1679, 1747, 2285, 3053, 3059, 3066, 3079, 3099, 3115, 3123, 3135, 3186, 3200, 3202, 3218, 3219, 3246
Zero-point energy: 168.7 kcal/mol
Entropy at 298.15 K (vibrations below 60 cm^-1 counted as 60): 541.8 J/(mol K)
Rotational constants (GHz): 0.736, 0.220, 0.201